## Proton affinities (calculated, isolated molecules, 298.15 K, from a machine-learned potential, ±0.02 eV)

### COC(=O)C1CCN(C)C(=O)C1

ion formed,atom,proton affinity (eV)
COC(=O)C1CCN(C)C(=[OH+])C1,O,9.706
COC(=[OH+])C1CCN(C)C(=O)C1,O,8.495

### Nc1cccc(N)c1CO

ion formed,atom,proton affinity (eV)
Nc1cccc([NH3+])c1CO,N,9.681